Reaction enthalpies from bond strengths (computed, gas phase, 298.15 K, bond dissociation enthalpies in kJ/mol, ±2 kJ/mol)

Cc1cccc(NCC(C)(C)C)c1 + hydrogen sulfide, S → CC(C)(C)CS + Cc1cccc(N)c1; broken C-N in Cc1cccc(NCC(C)(C)C)c1 305.6, S-H in hydrogen sulfide, S 380.5; formed C-S in CC(C)(C)CS 316.1, N-H in Cc1cccc(N)c1 378.8; ΔH 686.1 - 694.9 = -8.8 kJ/mol